**Enthalpies of isomers, computed (isolated molecules, 298.15 K, machine-learned potential, ±0.5 kcal/mol)**

C12H16O:

| isomer | ΔH relative to the lowest isomer listed (kcal/mol) |
| --- | --- |
| CC(C)(C)c1cccc(/C=C\O)c1 | 0.0 |
| CCc1cccc(/C=C/COC)c1 | 16.0 |

C8H12O2:

| isomer | ΔH relative to the lowest isomer listed (kcal/mol) |
| --- | --- |
| C=C(C)C/C(O)=C/C(C)=O | 0.0 |
| C#CCC/C(O)=C/COC | 52.6 |